Computed conformers (gas phase, atoms numbered as in the SMILES, hydrogens last, ±0.1 kcal/mol):

**CC(C)(C)c1ccnc(Cc2ccccc2)c1**

conformer: shape | ΔE (kcal/mol)
1: C1-C2-C5-C6 -2°; N8-C9-C10-C11 -176°; C9-C10-C11-C12 89° | 0.00
2: C1-C2-C5-C6 178°; N8-C9-C10-C11 96°; C9-C10-C11-C12 114° | 0.34
3: C1-C2-C5-C6 -179°; N8-C9-C10-C11 114°; C9-C10-C11-C12 116° | 0.38
4: C1-C2-C5-C6 119°; N8-C9-C10-C11 79°; C9-C10-C11-C12 104° | 0.49
5: C1-C2-C5-C6 -3°; N8-C9-C10-C11 -92°; C9-C10-C11-C12 -97° | 0.54

**CO[C@@H]1CCCOC[C@@H]1[C@@H](C)C(C)C**

1: C1-O2-C3-C4 -157°; C8-C9-C10-C11 -71°; C9-C10-C12-C13 52° | 0.00
2: C1-O2-C3-C4 -150°; C8-C9-C10-C11 56°; C9-C10-C12-C13 168° | 1.29
3: C1-O2-C3-C4 -80°; C8-C9-C10-C11 -35°; C9-C10-C12-C13 173° | 1.34
4: C1-O2-C3-C4 -81°; C8-C9-C10-C11 54°; C9-C10-C12-C13 171° | 1.41
5: C1-O2-C3-C4 -82°; C8-C9-C10-C11 159°; C9-C10-C12-C13 60° | 1.91